Effects of one substituent (computed, gas phase, 298.15 K, from a machine-learned potential, ±2 kJ/mol):

Bond dissociation enthalpy:

| substituent | molecule | product | bond dissociation enthalpy (kJ/mol) |
| --- | --- | --- | --- |
| nitro | N#CCC(N)C[N+](=O)[O-] | [CH2]C#N + N[CH]C[N+](=O)[O-] | 304.9 |
| dimethylamino | CN(C)CC(N)CC#N | CN(C)C[CH]N + [CH2]C#N | 316.8 |
| acetamido | CC(=O)NCC(N)CC#N | CC(=O)NC[CH]N + [CH2]C#N | 319.6 |
| methyl | CCC(N)CC#N | CC[CH]N + [CH2]C#N | 326.3 |
| hydroxymethyl | N#CCC(N)CCO | [CH2]C#N + N[CH]CCO | 329.6 |

Proton affinity:

| substituent | molecule | product | proton affinity (kJ/mol) |
| --- | --- | --- | --- |
| fluoro | CS(=O)(=O)COC(=S)CF | CS(=O)(=O)COC(=[SH+])CF | 817.7 |
| formyl | CS(=O)(=O)COC(=S)CC=O | CS(=O)(=O)COC(=[SH+])CC=O | 825.0 |
| H | CC(=S)OCS(C)(=O)=O | CC(=[SH+])OCS(C)(=O)=O | 831.1 |
| 2-thienyl | CS(=O)(=O)COC(=S)Cc1cccs1 | CS(=O)(=O)COC(=[SH+])Cc1cccs1 | 836.0 |
| ethyl | CCCC(=S)OCS(C)(=O)=O | CCCC(=[SH+])OCS(C)(=O)=O | 842.5 |

| substituent | molecule | product | proton affinity (kJ/mol) |
| --- | --- | --- | --- |
| trifluoromethyl | CC(C)(C)N1CCOC(C(F)(F)F)C1 | CC(C)(C)[NH+]1CCOC(C(F)(F)F)C1 | 940.7 |
| vinyl | C=CC1CN(C(C)(C)C)CCO1 | C=CC1C[NH+](C(C)(C)C)CCO1 | 973.5 |
| tert-butyl | CC(C)(C)C1CN(C(C)(C)C)CCO1 | CC(C)(C)C1C[NH+](C(C)(C)C)CCO1 | 983.9 |
| benzyl | CC(C)(C)N1CCOC(Cc2ccccc2)C1 | CC(C)(C)[NH+]1CCOC(Cc2ccccc2)C1 | 989.0 |
| hydroxymethyl | CC(C)(C)N1CCOC(CO)C1 | CC(C)(C)[NH+]1CCOC(CO)C1 | 991.1 |